Calculated positions (bohr) and forces (hartree/bohr, ±0.00018), distorted molecules. Atoms in the order of the SMILES, hydrogens last

## CN(C)CC(=O)OC(=O)Cc1ccc(Cl)cc1

Energy above the relaxed shape: 0.1661 hartree

atom x y z Fx Fy Fz
C1 -3.443 -0.350 0.614 -0.1105 0.0503 -0.0128
N2 -2.476 0.670 -1.709 0.0346 -0.0343 0.0876
C3 -2.173 -1.229 -3.504 0.0670 0.0368 -0.0703
C4 -3.357 3.035 -2.285 0.0218 -0.0103 -0.1155
C5 -1.346 4.507 -3.714 0.0430 0.0367 -0.0374
O6 -1.730 5.827 -5.546 -0.0025 -0.0201 0.0274
O7 1.292 4.208 -3.055 -0.0439 -0.0193 0.0561
C8 1.580 3.620 -0.324 -0.0613 0.1169 0.0117
O9 0.438 4.985 1.361 0.0431 -0.0741 -0.0826
C10 3.768 2.099 0.105 0.0614 -0.0171 0.0296
C11 2.973 -0.325 1.540 0.0328 0.0272 -0.0823
C12 3.205 -2.604 0.332 -0.0062 -0.0387 0.0126
C13 2.475 -4.852 1.578 -0.0224 0.0424 0.0165
C14 1.310 -4.723 4.029 0.0628 0.0434 -0.0293
Cl15 0.558 -7.393 5.465 -0.0144 -0.0290 0.0202
C16 1.615 -2.347 5.294 -0.0697 -0.0367 0.0116
C17 1.940 -0.279 3.797 0.0159 0.0952 0.1188
H18 -3.783 1.341 2.065 0.0195 -0.0482 -0.0231
H19 -5.939 -0.822 -0.028 0.0612 0.0039 0.0252
H20 -2.686 -2.154 1.106 0.0097 -0.0026 0.0117
H21 -3.821 -1.813 -4.334 -0.0524 -0.0110 -0.0245
H22 -0.877 -0.372 -5.163 -0.0280 -0.0218 0.0317
H23 -1.265 -2.951 -2.963 0.0116 -0.0026 0.0195
H24 -4.725 2.987 -3.862 -0.0115 -0.0004 0.0108
H25 -3.950 4.199 -0.929 -0.0259 0.0332 0.0652
H26 4.955 1.703 -1.588 -0.0222 -0.0030 0.0063
H27 5.186 3.340 1.240 -0.0288 -0.0225 -0.0081
H28 3.897 -2.808 -1.555 0.0063 0.0041 -0.0074
H29 2.598 -6.508 0.504 -0.0007 -0.0274 -0.0061
H30 0.685 -1.972 7.164 0.0181 -0.0133 -0.0165
H31 2.029 1.758 5.092 -0.0085 -0.0579 -0.0468

## C=C(/C=C\C(=O)OC)CN

Energy above the relaxed shape: 0.0097 hartree

atom x y z Fx Fy Fz
C1 5.284 2.708 1.413 -0.0004 0.0004 0.0010
C2 3.121 1.488 0.895 0.0068 -0.0019 0.0056
C3 1.019 1.773 2.676 0.0006 -0.0002 -0.0005
C4 -1.245 0.642 2.777 -0.0006 0.0001 0.0006
C5 -2.207 -1.417 1.147 -0.0001 0.0000 0.0002
O6 -1.102 -3.330 0.580 0.0001 0.0001 -0.0004
O7 -4.617 -0.960 0.494 0.0000 0.0001 0.0000
C8 -5.723 -2.864 -1.069 0.0005 -0.0001 0.0006
C9 2.891 -0.039 -1.491 0.0144 0.0066 0.0156
N10 0.732 0.911 -2.821 -0.0312 -0.0649 -0.0619
H11 5.496 3.819 3.117 0.0000 0.0005 -0.0004
H12 6.888 2.592 0.154 0.0003 -0.0001 0.0001
H13 1.355 3.201 4.107 0.0001 0.0000 -0.0001
H14 -2.581 1.283 4.186 0.0000 -0.0002 0.0001
H15 -7.651 -2.260 -1.394 -0.0004 0.0001 -0.0001
H16 -4.696 -3.002 -2.842 0.0000 -0.0001 -0.0003
H17 -5.678 -4.687 -0.122 -0.0001 0.0002 -0.0001
H18 2.591 -2.015 -1.013 -0.0024 0.0008 -0.0016
H19 4.683 0.109 -2.513 -0.0001 -0.0002 -0.0009
H20 0.446 -0.375 -4.458 0.0026 0.0349 0.0460
H21 1.016 2.544 -3.675 0.0099 0.0239 -0.0036

## CC(=O)[C@H](CN)CCC#N

Energy above the relaxed shape: 0.0458 hartree

atom x y z Fx Fy Fz
C1 -2.133 -0.925 4.754 0.0025 -0.0150 -0.0343
C2 -1.368 -1.979 2.114 -0.0214 0.0287 0.0419
O3 -1.483 -4.204 1.740 0.0061 -0.0243 -0.0092
C4 -0.854 -0.086 0.070 0.0529 -0.0101 0.0254
C5 -1.086 -1.327 -2.357 -0.0299 0.0457 -0.1141
N6 1.000 -2.887 -3.309 0.0009 0.0172 0.1018
C7 1.896 0.778 0.392 0.0121 0.0499 0.0735
C8 2.924 2.825 -1.454 -0.0588 -0.0517 -0.0170
C9 1.137 4.846 -1.679 -0.0059 0.0205 0.0034
N10 -0.345 6.441 -1.851 -0.0019 0.0002 0.0000
H11 -2.304 -2.460 6.029 0.0018 -0.0120 0.0130
H12 -0.969 0.535 5.421 0.0236 0.0156 0.0097
H13 -3.926 -0.029 4.579 -0.0195 0.0041 -0.0057
H14 -2.053 1.511 0.391 -0.0116 0.0092 -0.0072
H15 -2.992 -2.129 -2.499 0.0047 -0.0088 -0.0017
H16 -1.120 0.276 -3.892 -0.0073 -0.0209 0.0278
H17 0.817 -3.502 -4.974 -0.0171 -0.0160 -0.0655
H18 0.767 -4.357 -2.138 0.0164 -0.0206 0.0008
H19 2.042 1.655 2.460 -0.0045 -0.0122 -0.0395
H20 3.229 -0.725 0.564 0.0049 -0.0151 -0.0106
H21 2.812 1.859 -3.278 0.0122 0.0029 -0.0032
H22 4.732 3.417 -1.065 0.0399 0.0127 0.0109